Conformers (calculated, isolated molecules, atoms numbered as in the SMILES, hydrogens last, machine-learned potential, ±0.4 kJ/mol):

**O/N=C\[C@@H]1CCC[C@@H](F)CCN1**

conformer	shape	energy above the lowest (kJ/mol)
1	H13-O1-N2-C3 -15°; N2-C3-C4-C5 175°; hydrogen bond O1-H···N12 1.81 Å	0.00
2	H13-O1-N2-C3 178°; N2-C3-C4-C5 -165°	0.16
3	H13-O1-N2-C3 -178°; N2-C3-C4-C5 -84°	2.85
4	H13-O1-N2-C3 177°; N2-C3-C4-C5 -168°	3.56
5	H13-O1-N2-C3 -177°; N2-C3-C4-C5 -78°	5.21

**CCc1ccc([SiH3])cc1**

conformer	shape	energy above the lowest (kJ/mol)
1	C1-C2-C3-C4 89°	0.00
2	C1-C2-C3-C4 -155°	3.69

**CN[C@@H]1[C@@H](N(C)C)C[C@@H]2C[C@@](O)(B(O)O)CC[C@]21N(C)C**

conformer	shape	energy above the lowest (kJ/mol)
1	C1-N2-C3-C4 -68°; C3-C4-N5-C6 72°; C10-C11-O12-H39 -60°; C10-C11-B13-O14 65°; C11-B13-O14-H40 180°; C8 on C9 equatorial; O12 on C11 equatorial; B13 on C11 axial; N19 on C18 axial; C3 on C18 equatorial; hydrogen bond O15-H···O12 2.03 Å	0.00
2	C1-N2-C3-C4 -160°; C3-C4-N5-C6 -50°; C10-C11-O12-H39 -58°; C10-C11-B13-O14 63°; C11-B13-O14-H40 -179°; C8 on C9 equatorial; O12 on C11 equatorial; B13 on C11 axial; N19 on C18 axial; C3 on C18 equatorial; hydrogen bond O15-H···O12 2.03 Å	4.08
3	C1-N2-C3-C4 -69°; C3-C4-N5-C6 -164°; C10-C11-O12-H39 -61°; C10-C11-B13-O14 -30°; C11-B13-O14-H40 -176°; C8 on C9 equatorial; O12 on C11 equatorial; B13 on C11 axial; N19 on C18 axial; C3 on C18 equatorial	32.94

**CN[C@@H]1[C@@H](N(C)C)C[C@H]2C[C@](O)(B(O)O)CC[C@@]21N(C)C**

conformer	shape	energy above the lowest (kJ/mol)
1	C1-N2-C3-C4 -67°; C3-C4-N5-C6 -62°; C10-C11-O12-H39 64°; C10-C11-B13-O14 -63°; C11-B13-O14-H40 -180°; C8 on C9 equatorial; O12 on C11 equatorial; B13 on C11 axial; N19 on C18 axial; C3 on C18 equatorial; hydrogen bond O15-H···O12 2.03 Å	0.00
2	C1-N2-C3-C4 50°; C3-C4-N5-C6 177°; C10-C11-O12-H39 61°; C10-C11-B13-O14 116°; C11-B13-O14-H40 0°; C8 on C9 equatorial; O12 on C11 equatorial; B13 on C11 axial; N19 on C18 axial; C3 on C18 equatorial; hydrogen bond O14-H···O12 2.03 Å	2.55
3	C1-N2-C3-C4 -69°; C3-C4-N5-C6 -163°; C10-C11-O12-H39 -58°; C10-C11-B13-O14 -149°; C11-B13-O14-H40 -176°; C8 on C9 equatorial; O12 on C11 equatorial; B13 on C11 axial; N19 on C18 axial; C3 on C18 equatorial	22.38
4	C1-N2-C3-C4 -157°; C3-C4-N5-C6 71°; C10-C11-O12-H39 180°; C10-C11-B13-O14 -179°; C11-B13-O14-H40 -174°; C8 on C9 equatorial; O12 on C11 equatorial; B13 on C11 axial; N19 on C18 axial; C3 on C18 equatorial	38.25